Conformers, calculated (gas phase, atoms numbered as in the SMILES, hydrogens last, ±0.004 eV):

CC(C)(C)C[C@@H](N)CC=O

| conformer | shape | energy above the lowest (eV) |
| --- | --- | --- |
| 1 | C1-C2-C5-C6 -79°; C2-C5-C6-N7 61°; C5-C6-N7-H23 60°; C5-C6-C8-C9 173°; C6-C8-C9-O10 -1° | 0.000 |
| 2 | C1-C2-C5-C6 -173°; C2-C5-C6-N7 90°; C5-C6-N7-H23 55°; C5-C6-C8-C9 -64°; C6-C8-C9-O10 -3° | 0.029 |
| 3 | C1-C2-C5-C6 161°; C2-C5-C6-N7 61°; C5-C6-N7-H23 66°; C5-C6-C8-C9 -67°; C6-C8-C9-O10 -6° | 0.051 |
| 4 | C1-C2-C5-C6 -174°; C2-C5-C6-N7 90°; C5-C6-N7-H23 -172°; C5-C6-C8-C9 -54°; C6-C8-C9-O10 124° | 0.061 |
| 5 | C1-C2-C5-C6 -79°; C2-C5-C6-N7 64°; C5-C6-N7-H23 -65°; C5-C6-C8-C9 178°; C6-C8-C9-O10 144° | 0.073 |

CC(C)(C)C[C@@H](N)CS(C)(=O)=O

| conformer | shape | energy above the lowest (eV) |
| --- | --- | --- |
| 1 | C1-C2-C5-C6 56°; C2-C5-C6-N7 149°; C5-C6-N7-H25 -178°; C5-C6-C8-S9 157°; C6-C8-S9-C10 174°; hydrogen bond N7-H···O11 2.26 Å | 0.000 |
| 2 | C1-C2-C5-C6 -78°; C2-C5-C6-N7 60°; C5-C6-N7-H25 54°; C5-C6-C8-S9 167°; C6-C8-S9-C10 -69°; hydrogen bond N7-H···O11 2.16 Å | 0.025 |
| 3 | C1-C2-C5-C6 175°; C2-C5-C6-N7 148°; C5-C6-N7-H25 -180°; C5-C6-C8-S9 164°; C6-C8-S9-C10 -73°; hydrogen bond N7-H···O11 2.19 Å | 0.027 |
| 4 | C1-C2-C5-C6 -78°; C2-C5-C6-N7 61°; C5-C6-N7-H25 173°; C5-C6-C8-S9 165°; C6-C8-S9-C10 -179°; hydrogen bond N7-H···O12 2.27 Å | 0.037 |
| 5 | C1-C2-C5-C6 -66°; C2-C5-C6-N7 146°; C5-C6-N7-H25 -160°; C5-C6-C8-S9 -177°; C6-C8-S9-C10 93° | 0.042 |